Computed reaction enthalpies from bond strengths (isolated molecules, 298.15 K, bond dissociation enthalpies in kJ/mol, ±3 kJ/mol)

CC(=O)Oc1cc([N+](=O)[O-])ccc1[N+](=O)[O-] + [H][H] → O=[N+]([O-])c1ccc([N+](=O)[O-])c(O)c1 + CC=O
Broken: O-C in CC(=O)Oc1cc([N+](=O)[O-])ccc1[N+](=O)[O-] 342.2, H-H in [H][H] 435.4
Formed: O-H in O=[N+]([O-])c1ccc([N+](=O)[O-])c(O)c1 419.3, C-H in CC=O 372.9
ΔH = 777.6 - 792.2 = -14.6 kJ/mol